Car of single atoms of Mg and O, Mg22O4, calculated

Start (Å):
Mg -7.23 -0.03 -0.03
Mg -5.15 -0.04 -0.01
Mg -2.95 -0.07 0.03
Mg -0.91 -0.08 0.03
Mg 1.33 -0.06 0.03
Mg 3.39 -0.08 0.00
Mg 5.53 0.01 0.17
Mg 7.21 0.43 -0.02
Mg 7.26 2.63 0.01
Mg 5.39 2.92 -0.01
Mg 3.41 3.25 -0.14
Mg 2.58 5.02 -0.05
Mg 0.89 5.82 -0.07
Mg -1.34 5.88 0.02
Mg -3.11 5.37 -0.05
Mg -4.04 3.42 -0.01
Mg -5.81 2.92 -0.02
Mg -7.28 2.13 -0.05
O -2.34 -2.28 0.12
O -6.39 -2.20 0.13
O -5.32 -3.85 0.09
O -3.37 -3.98 -0.03
Mg 6.33 -2.16 -0.10
Mg 2.26 -2.16 0.02
Mg 3.41 -3.91 0.03
Mg 5.39 -3.92 0.04

Relaxed: Mg22O4
Energy released: 69.6 eV, ±2%

Relaxed positions (Å):
Mg -7.71 0.26 -1.46
Mg -5.66 -1.88 -2.35
Mg -2.93 -1.82 -1.72
Mg 0.62 -1.63 -0.90
Mg 1.53 1.28 -0.62
Mg 3.79 -0.68 -0.30
Mg 4.99 2.00 1.75
Mg 7.92 1.13 1.41
Mg 6.95 3.50 -0.19
Mg 4.23 2.36 -1.20
Mg 2.62 1.57 3.50
Mg 2.43 3.52 1.06
Mg 0.07 1.98 2.09
Mg -1.39 0.33 -0.07
Mg -2.61 2.89 1.18
Mg -4.55 0.95 -0.42
Mg -5.44 3.88 1.11
Mg -7.86 2.74 0.08
O -1.42 -1.73 -0.42
O -7.12 -0.79 -2.98
O -7.45 -1.65 -1.69
O -1.12 -0.98 -1.78
Mg 6.80 0.69 -1.29
Mg 1.48 -0.67 1.81
Mg 4.41 -0.74 2.74
Mg 6.56 -1.52 0.79

Heated to 2200 K, 1.5 ps at each temperature: Mg14O4 and 8 Mg

---

Car of single atoms of N, N26

Start (Å):
N (-4.66, 0.06, -0.05); N (-3.19, 0.03, 0.04); N (-1.92, 0.01, -0.03); N (-0.60, 0.13, 0.05); N (0.92, 0.06, -0.06); N (2.17, 0.08, 0.06); N (3.60, -0.05, 0.03); N (4.66, 0.25, 0.03); N (4.58, 1.67, 0.03); N (3.46, 1.79, -0.07); N (2.25, 2.01, 0.04); N (1.62, 3.19, -0.05); N (0.62, 3.66, 0.14); N (-0.84, 3.63, 0.11); N (-2.03, 3.31, 0.06); N (-2.65, 2.19, 0.02); N (-3.74, 1.72, 0.00); N (-4.68, 1.23, -0.02); N (-1.52, -1.33, 0.13); N (-4.03, -1.40, -0.09); N (-3.44, -2.49, -0.07); N (-2.16, -2.53, -0.03); N (3.94, -1.35, 0.07); N (1.45, -1.34, 0.07); N (2.15, -2.57, -0.01); N (3.38, -2.49, -0.02)

Relaxed: N7, N3 and 8 N2 (nitrogen)
Energy released: 1542 kcal/mol, ±2%

Relaxed positions (Å):
N (-4.38, -0.65, 0.56); N (-3.22, -1.27, 0.13); N (-2.64, -0.77, -0.86); N (-2.03, -0.46, -1.76); N (0.27, -0.71, 0.21); N (3.87, 0.10, 1.10); N (3.85, -0.09, 0.02); N (6.57, 2.17, 0.14); N (6.51, 3.19, -0.26); N (2.85, 3.26, 0.00); N (1.80, 3.55, 0.10); N (1.23, 6.97, -0.13); N (1.01, 6.91, 0.95); N (-2.25, 5.99, -0.03); N (-2.88, 5.10, 0.14); N (-2.30, 1.94, 0.57); N (-3.22, 1.28, 0.59); N (-4.35, 0.71, 0.63); N (-1.39, -3.70, -0.51); N (-5.73, -3.74, -0.72); N (-5.11, -4.02, 0.14); N (-1.46, -4.58, 0.14); N (4.77, -3.42, 0.28); N (0.97, -1.60, -0.12); N (1.67, -2.49, -0.44); N (4.93, -4.17, -0.50)

Heated to 2200 K, 1.5 ps at each temperature: 2 N3 and 10 N2 (nitrogen)